Enthalpies of isomers (computed, gas phase, 298.15 K)

C15H26OS (±0.3 kcal/mol)

isomer: enthalpy above the lowest of these (kcal/mol)
O[C@@H]1CSCC[C@@H]1C[C@@H]1CC[C@H]2CCCC[C@@H]21: 7.6
O[C@@H]1CSCC[C@H]1C[C@@H]1CC[C@@H]2CCCC[C@@H]21: 3.1
O[C@@H]1CSCC[C@@H]1C[C@@H]1CC[C@@H]2CCCC[C@@H]21: 0.0

C10H10FNO2S (±0.7 kcal/mol)

C[S@@](=O)[C@@](O)(C#N)Cc1ccc(F)cc1: 1.5
CSCC(=O)O/N=C/c1ccc(F)cc1: 11.7
C[S@@](=O)CC(=O)/N=C/c1ccc(F)cc1: 0.0

C12H24 (±0.2 kcal/mol)

CC(C)[C@@H]1CCC[C@H](C(C)C)C1: 0.0
CC(C)[C@@H]1CCC[C@@H](C(C)C)C1: 1.3

C11H11NO4S (±0.3 kcal/mol)

CS(=O)(=O)[C@@H]1C(=O)NC(=O)[C@@H]1c1ccccc1: 4.5
CS(=O)(=O)[C@@H]1C(=O)NC(=O)[C@H]1c1ccccc1: 0.0

C5H9NO (±0.17 kcal/mol)

O/N=C/C1CCC1: 0.0
O/N=C\C1CCC1: 0.3

C11H11N3O4S (±0.8 kcal/mol)

O=Cc1c(CO)c[nH]c1NCc1scnc1C(=O)O: 0.0
O=C(O)[C@@H]1O[C@@H]2COCN(C#Cc3nncs3)C[C@@H]21: 90.2
COC(=O)NS(=O)(=O)c1ncc2cc(C)ccc2n1: 3.8
NS(=O)(=O)[C@@H]1C[C@H]1C(=O)Nc1nc2ccccc2o1: 9.6
C#Cc1c(C(N)=O)ncc(S(C)(=O)=O)c1NC(C)=O: 29.6